## Enthalpies of homolysis (calculated, gas phase, 298.15 K, ±0.02 eV)

### Cc1c[nH]c2cc(CN)ccc12

bond,radicals formed,enthalpy of homolysis (eV)
C-H,Cc1[c][nH]c2cc(CN)ccc12 + hydrogen atom ([H]),5.161
C-H,Cc1c[nH]c2[c]c(CN)ccc12 + hydrogen atom ([H]),4.911
C-H,Cc1c[nH]c2cc(CN)c[c]c12 + hydrogen atom ([H]),4.893
C-H,Cc1c[nH]c2cc(CN)[c]cc12 + hydrogen atom ([H]),4.889
C-C,methyl radical ([CH3]) + NCc1ccc2[c]c[nH]c2c1,4.786
N-H,Cc1c[nH]c2cc(C[NH])ccc12 + hydrogen atom ([H]),4.320
C-C,Cc1c[nH]c2c[c]ccc12 + [CH2]N,4.134
N-H,CC1=C[N]c2cc(CN)ccc21 + hydrogen atom ([H]),3.879
C-H,[CH2]c1c[nH]c2cc(CN)ccc12 + hydrogen atom ([H]),3.857
C-H,Cc1c[nH]c2cc([CH]N)ccc12 + hydrogen atom ([H]),3.478
C-N,[CH2]c1ccc2c(C)c[nH]c2c1 + amino radical ([NH2]),3.139

### Cc1ccc2cc(F)oc2c1

bond,radicals formed,enthalpy of homolysis (eV)
C-F,Cc1ccc2c[c]oc2c1 + fluorine atom ([F]),5.692
C-H,Cc1ccc2[c]c(F)oc2c1 + hydrogen atom ([H]),5.290
C-H,Cc1[c]c2oc(F)cc2cc1 + hydrogen atom ([H]),4.995
C-H,Cc1c[c]c2cc(F)oc2c1 + hydrogen atom ([H]),4.922
C-H,Cc1[c]cc2cc(F)oc2c1 + hydrogen atom ([H]),4.903
C-C,methyl radical ([CH3]) + Fc1cc2cc[c]cc2o1,4.490
C-H,[CH2]c1ccc2cc(F)oc2c1 + hydrogen atom ([H]),3.853

### CC(=O)c1cc(Cl)nc(C(=O)O)n1

bond,radicals formed,enthalpy of homolysis (eV)
C-H,CC(=O)c1[c]c(Cl)nc(C(=O)O)n1 + hydrogen atom ([H]),5.138
O-H,CC(=O)c1cc(Cl)nc(C([O])=O)n1 + hydrogen atom ([H]),4.800
C-O,CC(=O)c1cc(Cl)nc([C]=O)n1 + hydroxyl radical ([OH]),4.760
C-C,CC(=O)c1cc(Cl)n[c]n1 + O=[C]O,4.280
C-H,[CH2]C(=O)c1cc(Cl)nc(C(=O)O)n1 + hydrogen atom ([H]),4.123
C-C,acetyl radical (C[C]=O) + O=C(O)c1n[c]cc(Cl)n1,4.062
C-Cl,CC(=O)c1c[c]nc(C(=O)O)n1 + chlorine atom ([Cl]),4.027
C-C,methyl radical ([CH3]) + O=[C]c1cc(Cl)nc(C(=O)O)n1,3.955

### C=CC(CC)OC#N

bond,radicals formed,enthalpy of homolysis (eV)
C-H,[CH]=CC(CC)OC#N + hydrogen atom ([H]),4.834
C-O,C=CC([O])CC + [C]#N,4.814
C-H,C=[C]C(CC)OC#N + hydrogen atom ([H]),4.748
C-C,vinyl radical ([CH]=C) + CC[CH]OC#N,4.412
C-H,[CH2]CC(C=C)OC#N + hydrogen atom ([H]),4.404
C-H,C=CC([CH]C)OC#N + hydrogen atom ([H]),4.294
C-C,[CH2]C(C=C)OC#N + methyl radical ([CH3]),3.961
C-H,C=C[C](CC)OC#N + hydrogen atom ([H]),3.698
C-C,C=C[CH]OC#N + ethyl radical ([CH2]C),3.367
C-O,C=C[CH]CC + N#C[O],2.373

### C=COCc1ccc(N)cc1

bond,radicals formed,enthalpy of homolysis (eV)
C-H,C=COCc1c[c]c(N)cc1 + hydrogen atom ([H]),4.911
C-H,C=COCc1[c]cc(N)cc1 + hydrogen atom ([H]),4.890
C-H,[CH]=COCc1ccc(N)cc1 + hydrogen atom ([H]),4.888
C-H,C=[C]OCc1ccc(N)cc1 + hydrogen atom ([H]),4.746
C-N,C=COCc1cc[c]cc1 + amino radical ([NH2]),4.527
C-C,[CH2]OC=C + Nc1cc[c]cc1,4.410
C-O,vinyl radical ([CH]=C) + Nc1ccc(C[O])cc1,4.369
N-H,C=COCc1ccc([NH])cc1 + hydrogen atom ([H]),3.934
C-H,C=CO[CH]c1ccc(N)cc1 + hydrogen atom ([H]),3.702
C-O,C=C[O] + [CH2]c1ccc(N)cc1,2.260

### O=[N+]([O-])CC(=NO)c1ccccc1

bond,radicals formed,enthalpy of homolysis (eV)
C-H,O=[N+]([O-])CC(=NO)c1cc[c]cc1 + hydrogen atom ([H]),4.904
C-H,O=[N+]([O-])CC(=NO)c1c[c]ccc1 + hydrogen atom ([H]),4.904
C-C,O=[N+]([O-])C[C]=NO + phenyl radical ([c]1ccccc1),4.881
C-H,O=[N+]([O-])CC(=NO)c1[c]cccc1 + hydrogen atom ([H]),4.851
C-C,[CH2][N+](=O)[O-] + ON=[C]c1ccccc1,3.980
C-H,O=[N+]([O-])[CH]C(=NO)c1ccccc1 + hydrogen atom ([H]),3.951
O-H,[O]N=C(C[N+](=O)[O-])c1ccccc1 + hydrogen atom ([H]),3.600
N-O,[N]=C(C[N+](=O)[O-])c1ccccc1 + hydroxyl radical ([OH]),2.760
C-N,O=[N+][O-] + [CH2]C(=NO)c1ccccc1,1.986